# Computed bond lengths and angles of C=C[C@H](C)S/C=C/C1CCC1 (gas phase, atoms numbered as in the SMILES, hydrogens last)

bond: length (Å)
C1=C2: 1.333
C2-C3: 1.492
C3-C4: 1.523
C3-S5: 1.828
S5-C6: 1.751
C6=C7: 1.337
C7-C8: 1.485
C8-C9: 1.552
C9-C10: 1.543
C10-C11: 1.543
C11-C8: 1.550

angle: value (degrees)
C1-C2-C3: 124.0
C2-C3-C4: 111.9
C2-C3-S5: 110.4
C4-C3-S5: 106.7
C3-S5-C6: 100.7
S5-C6-C7: 122.8
C6-C7-C8: 123.9
C7-C8-C9: 118.8
C7-C8-C11: 118.8
C9-C8-C11: 87.4
C8-C9-C10: 88.4
C9-C10-C11: 87.9
C10-C11-C8: 88.5